Enthalpies of isomers of C9H10F3N5OS, computed (isolated molecules, 298.15 K, machine-learned potential, ±3 kJ/mol)

| isomer | ΔH relative to the lowest isomer listed (kJ/mol) |
| --- | --- |
| C#C[C@H](N)C(=O)N(CCN)c1nc(C(F)(F)F)ns1 | 88 |
| FC(F)(F)OCCn1cccc1NCc1nnsn1 | 66 |
| FC(F)(F)OCc1n[nH]c(CCCc2csnn2)n1 | 0 |